# Enthalpies of homolysis (calculated, isolated molecules, 298.15 K, ±2 kJ/mol)

## CC(C)CNC(=O)c1cccc([N+](=O)[O-])c1

bond	radicals formed	enthalpy of homolysis (kJ/mol)
C-H	CC(C)CNC(=O)c1cc[c]c([N+](=O)[O-])c1 + [H]	484.3
C-H	CC(C)CNC(=O)c1c[c]cc([N+](=O)[O-])c1 + [H]	475.2
C-H	CC(C)CNC(=O)c1[c]c([N+](=O)[O-])ccc1 + [H]	473.9
C-H	CC(C)CNC(=O)c1[c]ccc([N+](=O)[O-])c1 + [H]	469.2
N-H	CC(C)C[N]C(=O)c1cccc([N+](=O)[O-])c1 + [H]	446.5
C-H	[CH2]C(C)CNC(=O)c1cccc([N+](=O)[O-])c1 + [H]	425.7
C-C	CC(C)CN[C]=O + O=[N+]([O-])c1c[c]ccc1	425.1
C-N	CC(C)C[NH] + O=[C]c1cccc([N+](=O)[O-])c1	410.5
C-H	C[C](C)CNC(=O)c1cccc([N+](=O)[O-])c1 + [H]	409.0
C-N	[CH2]C(C)C + [NH]C(=O)c1cccc([N+](=O)[O-])c1	403.8
C-H	CC(C)[CH]NC(=O)c1cccc([N+](=O)[O-])c1 + [H]	390.8
C-C	[CH3] + C[CH]CNC(=O)c1cccc([N+](=O)[O-])c1	374.1
C-C	C[CH]C + [CH2]NC(=O)c1cccc([N+](=O)[O-])c1	344.1
C-N	CC(C)CNC(=O)c1c[c]ccc1 + O=[N+][O-]	306.9

## CCc1cccc(C(=O)OCN)c1

bond	radicals formed	enthalpy of homolysis (kJ/mol)
C-H	CCc1[c]c(C(=O)OCN)ccc1 + [H]	479.4
C-H	CCc1cc[c]c(C(=O)OCN)c1 + [H]	476.8
C-H	CCc1c[c]cc(C(=O)OCN)c1 + [H]	471.7
C-H	CCc1[c]ccc(C(=O)OCN)c1 + [H]	471.3
C-C	CCc1c[c]ccc1 + NCO[C]=O	451.1
N-H	CCc1cccc(C(=O)OC[NH])c1 + [H]	440.0
C-C	[CH2]C + NCOC(=O)c1c[c]ccc1	429.3
C-H	[CH2]Cc1cccc(C(=O)OCN)c1 + [H]	427.8
C-O	CCc1cccc([C]=O)c1 + NC[O]	422.5
C-H	CCc1cccc(C(=O)O[CH]N)c1 + [H]	411.0
C-N	[CH2]OC(=O)c1cccc(CC)c1 + [NH2]	384.0
C-O	CCc1cccc(C([O])=O)c1 + [CH2]N	370.1
C-H	C[CH]c1cccc(C(=O)OCN)c1 + [H]	366.9
C-C	[CH3] + [CH2]c1cccc(C(=O)OCN)c1	326.0

## O=[N+]([O-])c1cc(O)no1

bond	radicals formed	enthalpy of homolysis (kJ/mol)
C-H	O=[N+]([O-])c1[c]c(O)no1 + [H]	519.7
C-O	O=[N+]([O-])c1c[c]no1 + [OH]	495.1
O-H	[O]c1cc([N+](=O)[O-])on1 + [H]	403.1
C-N	O=[N+][O-] + Oc1c[c]on1	290.9

## Cc1ccc(CC(=O)ON=CC(F)(F)F)cc1

bond	radicals formed	enthalpy of homolysis (kJ/mol)
C-F	Cc1ccc(CC(=O)ON=C[C](F)F)cc1 + [F]	480.4
C-H	Cc1c[c]c(CC(=O)ON=CC(F)(F)F)cc1 + [H]	474.0
C-H	Cc1[c]cc(CC(=O)ON=CC(F)(F)F)cc1 + [H]	471.3
C-H	Cc1ccc(CC(=O)ON=[C]C(F)(F)F)cc1 + [H]	451.2
C-C	[CH3] + O=C(Cc1cc[c]cc1)ON=CC(F)(F)F	433.5
C-C	Cc1cc[c]cc1 + [CH2]C(=O)ON=CC(F)(F)F	415.0
C-C	[CH]=NOC(=O)Cc1ccc(C)cc1 + F[C](F)F	412.2
C-H	[CH2]c1ccc(CC(=O)ON=CC(F)(F)F)cc1 + [H]	374.5
C-H	Cc1ccc([CH]C(=O)ON=CC(F)(F)F)cc1 + [H]	350.0
C-C	[CH2]c1ccc(C)cc1 + O=[C]ON=CC(F)(F)F	335.7
C-O	Cc1ccc(C[C]=O)cc1 + [O]N=CC(F)(F)F	301.3
N-O	Cc1ccc(CC([O])=O)cc1 + [N]=CC(F)(F)F	214.6